Conformers, calculated (isolated molecules, atoms numbered as in the SMILES, hydrogens last, machine-learned potential, ±0.4 kJ/mol)

CC[C@H](Br)C(=O)OC:

conformer: shape, energy above the lowest (kJ/mol)
- 1: C1-C2-C3-Br4 -175°; C2-C3-C5-O6 30°; C3-C5-O7-C8 -177°, 0.0
- 2: C1-C2-C3-Br4 -66°; C2-C3-C5-O6 25°; C3-C5-O7-C8 -177°, 1.3
- 3: C1-C2-C3-Br4 -179°; C2-C3-C5-O6 -132°; C3-C5-O7-C8 178°, 2.1
- 4: C1-C2-C3-Br4 -67°; C2-C3-C5-O6 -133°; C3-C5-O7-C8 178°, 3.4
- 5: C1-C2-C3-Br4 56°; C2-C3-C5-O6 4°; C3-C5-O7-C8 -180°, 6.5

17
CC[C@H](Br)C(=O)OC conformer 1, 0.0 kJ/mol
C -0.559 -1.278 1.806
C 0.745 -1.377 1.023
C 0.563 -0.884 -0.395
Br 2.193 -1.167 -1.435
C 0.281 0.600 -0.466
O 0.688 1.410 0.325
O -0.483 0.896 -1.522
C -0.741 2.296 -1.692
H -0.425 -1.656 2.818
H -1.347 -1.864 1.331
H -0.895 -0.245 1.878
H 1.523 -0.783 1.499
H 1.089 -2.410 0.985
H -0.207 -1.431 -0.931
H 0.194 2.832 -1.834
H -1.252 2.692 -0.818
H -1.367 2.370 -2.573

17
CC[C@H](Br)C(=O)OC conformer 2, 1.3 kJ/mol
C 1.867 1.183 -1.844
C 0.703 1.151 -0.869
C 0.319 -0.247 -0.438
Br -0.381 -1.288 -1.943
C -0.776 -0.249 0.603
O -1.583 0.632 0.743
O -0.728 -1.354 1.354
C -1.780 -1.455 2.322
H 2.119 2.210 -2.101
H 1.624 0.654 -2.764
H 2.753 0.718 -1.412
H 0.962 1.697 0.042
H -0.177 1.641 -1.284
H 1.169 -0.824 -0.084
H -1.608 -2.390 2.841
H -2.745 -1.462 1.823
H -1.739 -0.616 3.012

17
CC[C@H](Br)C(=O)OC conformer 3, 2.1 kJ/mol
C 1.343 1.524 0.560
C 1.200 0.821 -0.785
C 0.997 -0.670 -0.599
Br 0.862 -1.562 -2.331
C -0.241 -1.035 0.187
O -0.248 -1.822 1.097
O -1.317 -0.367 -0.238
C -2.531 -0.709 0.442
H 0.446 1.399 1.167
H 2.189 1.131 1.123
H 1.500 2.591 0.416
H 2.094 0.969 -1.390
H 0.356 1.226 -1.341
H 1.841 -1.140 -0.104
H -2.749 -1.765 0.306
H -2.442 -0.495 1.503
H -3.300 -0.096 -0.012

17
CC[C@H](Br)C(=O)OC conformer 4, 3.4 kJ/mol
C -0.016 0.401 -2.721
C -0.017 -0.178 -1.315
C -0.266 0.868 -0.245
Br 1.219 2.138 -0.139
C -0.452 0.301 1.143
O -1.341 0.627 1.886
O 0.476 -0.616 1.434
C 0.379 -1.159 2.756
H 0.780 1.133 -2.840
H 0.135 -0.388 -3.456
H -0.964 0.891 -2.943
H 0.921 -0.687 -1.101
H -0.814 -0.921 -1.221
H -1.137 1.478 -0.463
H 1.177 -1.888 2.828
H 0.510 -0.371 3.493
H -0.590 -1.628 2.902

CC[C@H](Br)C(C)=O:

- 1: C1-C2-C3-Br4 -173°; C2-C3-C5-C6 -161°, 0.0
- 2: C1-C2-C3-Br4 -65°; C2-C3-C5-C6 -165°, 0.8
- 3: C1-C2-C3-Br4 -177°; C2-C3-C5-C6 52°, 1.3
- 4: C1-C2-C3-Br4 -67°; C2-C3-C5-C6 53°, 1.9
- 5: C1-C2-C3-Br4 67°; C2-C3-C5-C6 105°, 4.5

16
CC[C@H](Br)C(C)=O conformer 1, 0.0 kJ/mol
C -1.681 0.098 -1.257
C -0.413 -0.750 -1.265
C 0.658 -0.135 -0.393
Br 2.350 -1.105 -0.599
C 0.348 -0.183 1.100
C 1.111 0.768 1.981
O -0.486 -0.946 1.529
H -1.477 1.112 -1.604
H -2.428 -0.335 -1.919
H -2.110 0.153 -0.259
H -0.025 -0.836 -2.279
H -0.625 -1.754 -0.901
H 0.895 0.883 -0.697
H 2.181 0.681 1.801
H 0.817 1.790 1.740
H 0.885 0.560 3.022

16
CC[C@H](Br)C(C)=O conformer 2, 0.8 kJ/mol
C -0.226 0.056 2.471
C -0.762 -0.193 1.070
C 0.212 0.176 -0.025
Br 0.549 2.111 -0.047
C -0.283 -0.177 -1.423
C 0.734 -0.168 -2.532
O -1.441 -0.474 -1.602
H -0.951 -0.264 3.216
H 0.697 -0.499 2.642
H -0.018 1.112 2.632
H -1.695 0.342 0.904
H -0.989 -1.253 0.938
H 1.198 -0.256 0.143
H 1.504 -0.912 -2.323
H 0.246 -0.402 -3.472
H 1.224 0.802 -2.592

16
CC[C@H](Br)C(C)=O conformer 3, 1.3 kJ/mol
C 1.760 -0.624 0.292
C 0.492 -1.060 -0.435
C -0.743 -0.741 0.388
Br -2.348 -1.384 -0.527
C -0.943 0.742 0.658
C -0.915 1.685 -0.516
O -1.078 1.129 1.796
H 2.640 -0.856 -0.304
H 1.762 0.448 0.488
H 1.855 -1.134 1.250
H 0.415 -0.570 -1.407
H 0.513 -2.133 -0.623
H -0.738 -1.255 1.346
H -1.458 1.278 -1.367
H 0.122 1.836 -0.821
H -1.335 2.639 -0.217

16
CC[C@H](Br)C(C)=O conformer 4, 1.9 kJ/mol
C -1.213 -1.927 0.510
C -0.769 -0.485 0.323
C 0.403 -0.337 -0.629
Br 2.023 -1.142 0.125
C 0.737 1.106 -0.971
C 0.950 2.074 0.162
O 0.771 1.448 -2.131
H -0.419 -2.524 0.952
H -2.082 -1.977 1.164
H -1.484 -2.375 -0.446
H -0.516 -0.036 1.284
H -1.591 0.102 -0.100
H 0.237 -0.868 -1.562
H -0.021 2.338 0.583
H 1.549 1.632 0.956
H 1.424 2.971 -0.220

CC[C@H](Br)C(C)C:

- 1: C1-C2-C3-Br4 -68°; C2-C3-C5-C6 59°, 0.0
- 2: C1-C2-C3-Br4 -177°; C2-C3-C5-C6 -176°, 1.7
- 3: C1-C2-C3-Br4 -69°; C2-C3-C5-C6 -73°, 2.2
- 4: C1-C2-C3-Br4 -60°; C2-C3-C5-C6 -175°, 4.0
- 5: C1-C2-C3-Br4 69°; C2-C3-C5-C6 -153°, 12.0

CC[C@H](Br)C(F)(F)F:

- 1: C1-C2-C3-Br4 -67°; C2-C3-C5-F6 58°, 0.0
- 2: C1-C2-C3-Br4 64°; C2-C3-C5-F6 69°, 4.4
- 3: C1-C2-C3-Br4 -172°; C2-C3-C5-F6 -67°, 6.2

14
CC[C@H](Br)C(F)(F)F conformer 1, 0.0 kJ/mol
C -0.761 -1.233 -1.324
C -0.392 -0.687 0.045
C 0.397 0.608 -0.036
Br 2.147 0.319 -0.823
C 0.574 1.259 1.323
F 1.185 0.459 2.196
F -0.633 1.557 1.829
F 1.262 2.396 1.256
H -1.351 -2.142 -1.224
H 0.128 -1.469 -1.906
H -1.352 -0.509 -1.885
H 0.189 -1.416 0.609
H -1.298 -0.480 0.617
H -0.095 1.338 -0.675

14
CC[C@H](Br)C(F)(F)F conformer 2, 4.4 kJ/mol
C -0.377 -1.113 1.196
C -0.780 0.245 0.641
C -0.302 0.563 -0.769
Br -1.065 -0.646 -2.080
C 1.208 0.578 -0.935
F 1.770 -0.623 -0.823
F 1.749 1.363 0.009
F 1.562 1.082 -2.118
H -0.686 -1.917 0.530
H 0.698 -1.187 1.341
H -0.858 -1.269 2.160
H -1.866 0.331 0.625
H -0.409 1.040 1.289
H -0.644 1.551 -1.065

14
CC[C@H](Br)C(F)(F)F conformer 3, 6.2 kJ/mol
C -0.822 0.386 -1.458
C 0.351 -0.386 -0.861
C 0.811 0.114 0.501
Br 2.451 -0.800 0.998
C -0.202 -0.084 1.615
F -1.274 0.693 1.398
F 0.283 0.254 2.807
F -0.631 -1.344 1.688
H -0.970 0.076 -2.490
H -0.630 1.459 -1.455
H -1.748 0.210 -0.917
H 1.211 -0.306 -1.525
H 0.115 -1.446 -0.780
H 1.057 1.173 0.480

CCC(Br)CC:

- 1: C1-C2-C3-Br4 -64°; C2-C3-C5-C6 -174°, 0.0
- 2: C1-C2-C3-Br4 68°; C2-C3-C5-C6 -169°, 2.3
- 3: C1-C2-C3-Br4 65°; C2-C3-C5-C6 67°, 2.9
- 4: C1-C2-C3-Br4 -177°; C2-C3-C5-C6 53°, 3.3
- 5: C1-C2-C3-Br4 177°; C2-C3-C5-C6 92°, 13.9

17
CCC(Br)CC conformer 1, 0.0 kJ/mol
C 2.293 -0.658 0.938
C 1.173 0.329 0.650
C 0.013 -0.250 -0.136
Br 0.640 -0.787 -1.924
C -1.149 0.715 -0.278
C -2.385 0.121 -0.933
H 2.756 -1.003 0.017
H 3.063 -0.196 1.554
H 1.913 -1.529 1.472
H 1.558 1.202 0.120
H 0.756 0.691 1.595
H -0.319 -1.189 0.306
H -0.810 1.595 -0.826
H -1.397 1.049 0.735
H -2.177 -0.185 -1.955
H -2.733 -0.754 -0.382
H -3.196 0.848 -0.953

17
CCC(Br)CC conformer 2, 2.3 kJ/mol
C 2.109 0.380 -0.535
C 1.084 -0.685 -0.895
C -0.361 -0.317 -0.600
Br -0.924 1.139 -1.802
C -0.630 0.078 0.840
C -2.108 0.182 1.180
H 3.107 0.051 -0.817
H 1.900 1.312 -1.059
H 2.117 0.586 0.534
H 1.291 -1.599 -0.329
H 1.169 -0.942 -1.951
H -1.014 -1.137 -0.890
H -0.125 1.019 1.058
H -0.160 -0.687 1.468
H -2.594 0.940 0.568
H -2.614 -0.768 1.006
H -2.247 0.449 2.226

17
CCC(Br)CC conformer 3, 2.9 kJ/mol
C -0.791 1.007 2.019
C -0.159 0.863 0.643
C -0.639 -0.344 -0.139
Br -2.557 -0.149 -0.532
C 0.089 -0.571 -1.453
C 1.548 -0.967 -1.252
H -1.868 1.137 1.945
H -0.599 0.121 2.626
H -0.379 1.867 2.543
H 0.923 0.761 0.756
H -0.333 1.760 0.045
H -0.595 -1.241 0.478
H -0.426 -1.358 -2.003
H 0.018 0.335 -2.058
H 2.003 -1.222 -2.207
H 2.135 -0.163 -0.812
H 1.629 -1.838 -0.602

17
CCC(Br)CC conformer 4, 3.3 kJ/mol
C -1.482 1.180 -0.503
C -1.110 0.259 0.654
C -0.397 -0.994 0.176
Br -0.051 -2.144 1.735
C 0.902 -0.762 -0.580
C 1.918 0.107 0.145
H -2.062 2.028 -0.141
H -0.599 1.572 -1.006
H -2.086 0.656 -1.245
H -2.009 -0.040 1.193
H -0.477 0.786 1.369
H -1.069 -1.597 -0.430
H 0.638 -0.302 -1.536
H 1.340 -1.732 -0.814
H 1.549 1.123 0.287
H 2.154 -0.307 1.124
H 2.841 0.168 -0.428

CC[C@H](Br)CC(C)=O:

- 1: C1-C2-C3-Br4 -66°; C2-C3-C5-C6 -73°; C3-C5-C6-C7 173°, 0.0
- 2: C1-C2-C3-Br4 -64°; C2-C3-C5-C6 -171°; C3-C5-C6-C7 -133°, 1.0
- 3: C1-C2-C3-Br4 69°; C2-C3-C5-C6 -65°; C3-C5-C6-C7 169°, 2.6
- 4: C1-C2-C3-Br4 67°; C2-C3-C5-C6 -168°; C3-C5-C6-C7 -128°, 3.2
- 5: C1-C2-C3-Br4 -177°; C2-C3-C5-C6 58°; C3-C5-C6-C7 112°, 6.3

19
CC[C@H](Br)CC(C)=O conformer 1, 0.0 kJ/mol
C 0.946 2.729 -0.128
C 0.732 1.260 -0.453
C 0.568 0.380 0.771
Br 2.246 0.334 1.793
C 0.192 -1.048 0.435
C -1.242 -1.185 -0.044
C -1.636 -2.546 -0.553
O -2.024 -0.261 0.001
H 1.038 3.316 -1.040
H 0.103 3.121 0.440
H 1.850 2.873 0.461
H 1.558 0.873 -1.054
H -0.183 1.148 -1.039
H -0.155 0.809 1.460
H 0.298 -1.692 1.311
H 0.867 -1.455 -0.322
H -1.429 -3.302 0.204
H -1.039 -2.797 -1.430
H -2.691 -2.555 -0.810

19
CC[C@H](Br)CC(C)=O conformer 2, 1.0 kJ/mol
C -0.647 -2.992 0.177
C -0.481 -1.692 -0.592
C 0.020 -0.535 0.248
Br -1.295 -0.094 1.646
C 0.276 0.724 -0.554
C 0.976 1.791 0.275
C 0.422 3.184 0.207
O 1.942 1.502 0.945
H -0.946 -3.796 -0.492
H -1.406 -2.894 0.951
H 0.289 -3.281 0.656
H -1.420 -1.406 -1.070
H 0.254 -1.832 -1.392
H 0.913 -0.801 0.808
H -0.653 1.100 -0.984
H 0.952 0.473 -1.378
H 1.041 3.867 0.779
H 0.358 3.509 -0.832
H -0.595 3.173 0.604

19
CC[C@H](Br)CC(C)=O conformer 3, 2.6 kJ/mol
C 1.958 -0.756 0.780
C 1.667 -0.174 -0.595
C 0.738 1.029 -0.605
Br 1.639 2.574 0.215
C -0.584 0.836 0.111
C -1.476 -0.196 -0.552
C -2.683 -0.626 0.238
O -1.241 -0.632 -1.658
H 1.060 -1.165 1.245
H 2.377 -0.005 1.448
H 2.676 -1.570 0.695
H 2.600 0.116 -1.079
H 1.199 -0.929 -1.230
H 0.561 1.347 -1.628
H -1.143 1.775 0.123
H -0.431 0.569 1.158
H -3.326 -1.247 -0.377
H -2.359 -1.188 1.114
H -3.231 0.244 0.599

19
CC[C@H](Br)CC(C)=O conformer 4, 3.2 kJ/mol
C -0.163 0.938 2.382
C 0.771 1.410 1.278
C 0.417 0.928 -0.117
Br -1.278 1.743 -0.705
C 0.292 -0.577 -0.254
C 0.229 -0.996 -1.715
C -0.911 -1.883 -2.124
O 1.075 -0.615 -2.492
H 0.134 1.366 3.337
H -1.188 1.243 2.179
H -0.145 -0.146 2.486
H 1.787 1.053 1.476
H 0.816 2.498 1.265
H 1.136 1.295 -0.845
H -0.567 -0.949 0.301
H 1.194 -1.031 0.169
H -1.845 -1.341 -1.966
H -0.815 -2.168 -3.167
H -0.941 -2.769 -1.489